# Reaction enthalpies from bond strengths, calculated (isolated molecules, 298.15 K, bond dissociation enthalpies in kJ/mol, from a machine-learned potential, ±2 kJ/mol)

CC(C)C=C=C[Si](C)(C)C + S → CS + CCC=C=C[Si](C)(C)C
Broken: C-C in CC(C)C=C=C[Si](C)(C)C 317.6, S-H in S 380.5
Formed: C-S in CS 311.1, C-H in CCC=C=C[Si](C)(C)C 360.1
ΔH = 698.1 - 671.2 = 26.9 kJ/mol